**Effects of one substituent (computed, isolated molecules, 298.15 K, ±2 kJ/mol)**

Bond dissociation enthalpy:

substituent: molecule; product; bond dissociation enthalpy (kJ/mol)
formyl: NCCNC(=O)CC=O; NCCN[C]=O + [CH2]C=O; 335
cyano: N#CCC(=O)NCCN; [CH2]C#N + NCCN[C]=O; 336
amino: NCCNC(=O)CN; NCCN[C]=O + [CH2]N; 341
acetamido: CC(=O)NCC(=O)NCCN; [CH2]NC(C)=O + NCCN[C]=O; 344
methoxy: COCC(=O)NCCN; [CH2]OC + NCCN[C]=O; 352
cyclopropyl: NCCNC(=O)CC1CC1; NCCN[C]=O + [CH2]C1CC1; 356
chloro: NCCNC(=O)CCl; NCCN[C]=O + [CH2]Cl; 358
methyl: CCC(=O)NCCN; [CH2]C + NCCN[C]=O; 364
methylsulfonyloxy: CS(=O)(=O)OCC(=O)NCCN; [CH2]OS(C)(=O)=O + NCCN[C]=O; 365
tert-butyl: CC(C)(C)CC(=O)NCCN; [CH2]C(C)(C)C + NCCN[C]=O; 367
isopropyl: CC(C)CC(=O)NCCN; [CH2]C(C)C + NCCN[C]=O; 369
methoxymethyl: COCCC(=O)NCCN; [CH2]COC + NCCN[C]=O; 372

Deprotonation enthalpy:

substituent: molecule; product; deprotonation enthalpy (kJ/mol)
carboxy: CN(CS(C)(=O)=O)C(=O)CC(=O)O; CN([CH-]S(C)(=O)=O)C(=O)CC(=O)O; 1455
chloro: CN(CS(C)(=O)=O)C(=O)CCl; CN([CH-]S(C)(=O)=O)C(=O)CCl; 1466
fluoro: CN(CS(C)(=O)=O)C(=O)CF; CN([CH-]S(C)(=O)=O)C(=O)CF; 1467
acetyl: CC(=O)CC(=O)N(C)CS(C)(=O)=O; CC(=O)CC(=O)N(C)[CH-]S(C)(=O)=O; 1471
bromo: CN(CS(C)(=O)=O)C(=O)CBr; CN([CH-]S(C)(=O)=O)C(=O)CBr; 1472
acetoxy: CC(=O)OCC(=O)N(C)CS(C)(=O)=O; CC(=O)OCC(=O)N(C)[CH-]S(C)(=O)=O; 1479
methoxycarbonyl: COC(=O)CC(=O)N(C)CS(C)(=O)=O; COC(=O)CC(=O)N(C)[CH-]S(C)(=O)=O; 1482
vinyl: C=CCC(=O)N(C)CS(C)(=O)=O; C=CCC(=O)N(C)[CH-]S(C)(=O)=O; 1490
isopropyl: CC(C)CC(=O)N(C)CS(C)(=O)=O; CC(C)CC(=O)N(C)[CH-]S(C)(=O)=O; 1493
ethyl: CCCC(=O)N(C)CS(C)(=O)=O; CCCC(=O)N(C)[CH-]S(C)(=O)=O; 1494
aminomethyl: CN(CS(C)(=O)=O)C(=O)CCN; CN([CH-]S(C)(=O)=O)C(=O)CCN; 1496
dimethylamino: CN(C)CC(=O)N(C)CS(C)(=O)=O; CN(C)CC(=O)N(C)[CH-]S(C)(=O)=O; 1514

Oxidation of the C(=O)-H group with hydrogen peroxide with OO:

substituent: molecule; product; reaction enthalpy (kJ/mol)
vinyl: C=CCC(C)CC=O; C=CCC(C)CC(=O)O + O; -373
isopropyl: CC(C)CC(C)CC=O; CC(C)CC(C)CC(=O)O + O; -372
ethyl: CCCC(C)CC=O; CCCC(C)CC(=O)O + O; -372
H: CC(C)CC=O; CC(C)CC(=O)O + O; -372
acetyl: CC(=O)CC(C)CC=O; CC(=O)CC(C)CC(=O)O + O; -372
formyl: CC(CC=O)CC=O; CC(CC=O)CC(=O)O + O; -372
4-methoxyphenyl: COc1ccc(CC(C)CC=O)cc1; COc1ccc(CC(C)CC(=O)O)cc1 + O; -372
cyano: CC(CC#N)CC=O; CC(CC#N)CC(=O)O + O; -371
nitro: CC(CC=O)C[N+](=O)[O-]; CC(CC(=O)O)C[N+](=O)[O-] + O; -371
acetamido: CC(=O)NCC(C)CC=O; CC(=O)NCC(C)CC(=O)O + O; -371
methylsulfonyl: CC(CC=O)CS(C)(=O)=O; CC(CC(=O)O)CS(C)(=O)=O + O; -370
hydroxymethyl: CC(CC=O)CCO; CC(CCO)CC(=O)O + O; -366